Conformers, computed (isolated molecules, atoms numbered as in the SMILES, hydrogens last, from a machine-learned potential, ±0.4 kJ/mol):

CC(C)(C)C#CCCN:

conformer: shape | ΔE (kJ/mol)
1: C6-C7-C8-N9 -59°; C7-C8-N9-H23 -61° | 0.0
2: C6-C7-C8-N9 63°; C7-C8-N9-H23 -61° | 0.4
3: C6-C7-C8-N9 180°; C7-C8-N9-H23 -59° | 3.4
4: C6-C7-C8-N9 65°; C7-C8-N9-H23 -175° | 9.6

COC(=O)c1cc([Si](C)(C)C)no1:

1: C1-O2-C3-O4 0°; O2-C3-C5-C6 180°; C6-C7-Si8-C9 -180° | 0.0
2: C1-O2-C3-O4 0°; O2-C3-C5-C6 0°; C6-C7-Si8-C9 -179° | 2.0
3: C1-O2-C3-O4 0°; O2-C3-C5-C6 1°; C6-C7-Si8-C9 166° | 2.1
4: C1-O2-C3-O4 0°; O2-C3-C5-C6 0°; C6-C7-Si8-C9 146° | 2.4
5: C1-O2-C3-O4 0°; O2-C3-C5-C6 0°; C6-C7-Si8-C9 -1° | 2.6

CC(=O)CCSSCCl:

1: C1-C2-C4-C5 -162°; C2-C4-C5-S6 70°; C4-C5-S6-S7 67°; C5-S6-S7-C8 89°; S6-S7-C8-Cl9 -78° | 0.0
2: C1-C2-C4-C5 176°; C2-C4-C5-S6 178°; C4-C5-S6-S7 57°; C5-S6-S7-C8 87°; S6-S7-C8-Cl9 -78° | 1.1
3: C1-C2-C4-C5 -165°; C2-C4-C5-S6 65°; C4-C5-S6-S7 78°; C5-S6-S7-C8 -105°; S6-S7-C8-Cl9 90° | 1.2
4: C1-C2-C4-C5 -154°; C2-C4-C5-S6 73°; C4-C5-S6-S7 -134°; C5-S6-S7-C8 85°; S6-S7-C8-Cl9 67° | 3.8
5: C1-C2-C4-C5 -179°; C2-C4-C5-S6 -179°; C4-C5-S6-S7 174°; C5-S6-S7-C8 91°; S6-S7-C8-Cl9 -73° | 5.9